## Conformers, calculated (gas phase, atoms numbered as in the SMILES, hydrogens last, ±0.1 kcal/mol)

### OB(O)N1CC[C@]23NCN[C@@]2(Nc2cccc(F)c2)CCO[C@H]13

conformer,shape,energy above the lowest (kcal/mol)
1,H24-O1-B2-O3 161°; O1-B2-O3-H25 -5°; O1-B2-N4-C5 163°; N10-C11-N12-C13 77°; C11-N12-C13-C14 -38°; C6 on C7 axial; N8 on C7 equatorial; N10 on C11 axial; N12 on C11 equatorial; N4 on C23 equatorial; hydrogen bond O1-H···O22 2.25 Å,0.00
2,H24-O1-B2-O3 -178°; O1-B2-O3-H25 2°; O1-B2-N4-C5 3°; N10-C11-N12-C13 76°; C11-N12-C13-C14 146°; C6 on C7 axial; N8 on C7 equatorial; N10 on C11 axial; N12 on C11 equatorial; N4 on C23 equatorial,0.62
3,H24-O1-B2-O3 0°; O1-B2-O3-H25 3°; O1-B2-N4-C5 -1°; N10-C11-N12-C13 43°; C11-N12-C13-C14 33°; C6 on C7 axial; N8 on C7 equatorial; N10 on C11 axial; N12 on C11 equatorial; N4 on C23 equatorial,1.86
4,H24-O1-B2-O3 161°; O1-B2-O3-H25 -5°; O1-B2-N4-C5 164°; N10-C11-N12-C13 -52°; C11-N12-C13-C14 -127°; C6 on C7 axial; N8 on C7 equatorial; N10 on C11 axial; N12 on C11 equatorial; N4 on C23 equatorial; hydrogen bond O1-H···O22 2.24 Å,2.17

### OB(O)N1CC[C@]23NCN[C@@]2(Nc2cccc(F)c2)CCO[C@@H]13

conformer,shape,energy above the lowest (kcal/mol)
1,H24-O1-B2-O3 -171°; O1-B2-O3-H25 4°; O1-B2-N4-C5 180°; N10-C11-N12-C13 75°; C11-N12-C13-C14 150°; C6 on C7 equatorial; N8 on C7 axial; N10 on C11 equatorial; N12 on C11 axial; N4 on C23 equatorial; hydrogen bond O1-H···O22 2.04 Å,0.00
2,H24-O1-B2-O3 4°; O1-B2-O3-H25 -171°; O1-B2-N4-C5 0°; N10-C11-N12-C13 58°; C11-N12-C13-C14 -5°; C6 on C7 equatorial; N8 on C7 axial; N10 on C11 equatorial; N12 on C11 axial; N4 on C23 equatorial; hydrogen bond O3-H···O22 2.04 Å,0.99
3,H24-O1-B2-O3 3°; O1-B2-O3-H25 -171°; O1-B2-N4-C5 -1°; N10-C11-N12-C13 -39°; C11-N12-C13-C14 -5°; C6 on C7 equatorial; N8 on C7 axial; N10 on C11 equatorial; N12 on C11 axial; N4 on C23 equatorial; hydrogen bond O3-H···O22 2.03 Å,4.79
4,H24-O1-B2-O3 0°; O1-B2-O3-H25 -4°; O1-B2-N4-C5 -17°; N10-C11-N12-C13 76°; C11-N12-C13-C14 -34°; C6 on C7 equatorial; N8 on C7 axial; N10 on C11 equatorial; N12 on C11 axial; N4 on C23 equatorial; hydrogen bond N8-H···O22 2.28 Å,6.53
5,H24-O1-B2-O3 4°; O1-B2-O3-H25 -171°; O1-B2-N4-C5 6°; N10-C11-N12-C13 -67°; C11-N12-C13-C14 -142°; hydrogen bond O3-H···O22 1.98 Å,7.31

### OB(O)N1CC[C@H]2C[C@H](Sc3ccncc3)SC[C@H]21

conformer,shape,energy above the lowest (kcal/mol)
1,H20-O1-B2-O3 1°; O1-B2-O3-H21 -179°; O1-B2-N4-C5 176°; C8-C9-S10-C11 63°; C9-S10-C11-C12 -158°,0.00
2,H20-O1-B2-O3 177°; O1-B2-O3-H21 0°; O1-B2-N4-C5 178°; C8-C9-S10-C11 166°; C9-S10-C11-C12 -80°,1.06
3,H20-O1-B2-O3 175°; O1-B2-O3-H21 -1°; O1-B2-N4-C5 172°; C8-C9-S10-C11 169°; C9-S10-C11-C12 -85°,1.83
4,H20-O1-B2-O3 2°; O1-B2-O3-H21 1°; O1-B2-N4-C5 180°; C8-C9-S10-C11 168°; C9-S10-C11-C12 -73°,1.99
5,H20-O1-B2-O3 2°; O1-B2-O3-H21 3°; O1-B2-N4-C5 1°; C8-C9-S10-C11 -49°; C9-S10-C11-C12 -75°; C6 on C7 axial; S10 on C9 equatorial; N4 on C19 equatorial,2.16

### OB(O)N1CC[C@H]2C[C@H](Sc3ccncc3)SC[C@@H]21

conformer,shape,energy above the lowest (kcal/mol)
1,H20-O1-B2-O3 1°; O1-B2-O3-H21 -178°; O1-B2-N4-C5 -169°; C8-C9-S10-C11 167°; C9-S10-C11-C12 -79°; C6 on C7 equatorial; S10 on C9 axial; N4 on C19 equatorial,0.00
2,H20-O1-B2-O3 0°; O1-B2-O3-H21 2°; O1-B2-N4-C5 9°; C8-C9-S10-C11 60°; C9-S10-C11-C12 26°; C6 on C7 equatorial; S10 on C9 axial; N4 on C19 equatorial,1.05
3,H20-O1-B2-O3 -172°; O1-B2-O3-H21 1°; O1-B2-N4-C5 -165°; C8-C9-S10-C11 165°; C9-S10-C11-C12 -84°; C6 on C7 equatorial; S10 on C9 axial; N4 on C19 equatorial,1.45
4,H20-O1-B2-O3 1°; O1-B2-O3-H21 0°; O1-B2-N4-C5 -172°; C8-C9-S10-C11 166°; C9-S10-C11-C12 -86°; C6 on C7 equatorial; S10 on C9 axial; N4 on C19 equatorial,1.79

### OB(O)N1CC[C@H]2CCOC[C@]21C(F)(F)F

conformer,shape,energy above the lowest (kcal/mol)
1,H17-O1-B2-O3 3°; O1-B2-O3-H18 -174°; O1-B2-N4-C5 -173°; C11-C12-C13-F14 -65°,0.00
2,H17-O1-B2-O3 -178°; O1-B2-O3-H18 3°; O1-B2-N4-C5 3°; C11-C12-C13-F14 64°,0.20
3,H17-O1-B2-O3 1°; O1-B2-O3-H18 5°; O1-B2-N4-C5 4°; C11-C12-C13-F14 -56°,1.74

### OB(O)N1CC[C@H]2CNC[C@H]3CCC[C@]231

conformer,shape,energy above the lowest (kcal/mol)
1,H16-O1-B2-O3 3°; O1-B2-O3-H17 3°; O1-B2-N4-C5 2°; C6 on C7 equatorial; C12 on C11 equatorial; C14 on C15 equatorial; N4 on C15 axial,0.00
2,H16-O1-B2-O3 2°; O1-B2-O3-H17 1°; O1-B2-N4-C5 2°; C6 on C7 equatorial; C12 on C11 equatorial; C14 on C15 equatorial; N4 on C15 axial,0.12
3,H16-O1-B2-O3 -177°; O1-B2-O3-H17 -177°; O1-B2-N4-C5 3°; C6 on C7 equatorial; C12 on C11 equatorial; C14 on C15 equatorial; N4 on C15 axial,2.34
4,H16-O1-B2-O3 2°; O1-B2-O3-H17 2°; O1-B2-N4-C5 5°,4.40